## Conformers of OC[C@H]1C[C@@H]2CCCC[C@H]2N1 (calculated, gas phase, atoms numbered as in the SMILES, hydrogens last, from a machine-learned potential, ±0.1 kcal/mol)

conformer,shape,relative energy (kcal/mol)
1,H12-O1-C2-C3 35°; O1-C2-C3-C4 180°; C4 on C5 equatorial; N11 on C10 equatorial,0.00
2,H12-O1-C2-C3 -176°; O1-C2-C3-C4 -59°; C4 on C5 equatorial; N11 on C10 equatorial,0.06
3,H12-O1-C2-C3 67°; O1-C2-C3-C4 -60°; C4 on C5 equatorial; N11 on C10 equatorial,0.21
4,H12-O1-C2-C3 65°; O1-C2-C3-C4 68°; C4 on C5 equatorial; N11 on C10 equatorial,1.35
5,H12-O1-C2-C3 -179°; O1-C2-C3-C4 69°; C4 on C5 equatorial; N11 on C10 equatorial,1.71